# Acidities of C1CCC2CNCCC3CCC32CC1 (calculated, isolated molecules, 298.15 K, from a machine-learned potential, ±0.6 kcal/mol)

ion formed: atom | deprotonation enthalpy (kcal/mol)
- C1CCC2C[N-]CCC3CCC32CC1: N | 387.9